Torsional profiles of N#C[C@@H]1CC[C@@H]1[C@@H]1CO1 (calculated, isolated molecules, the rest relaxed at each angle, atoms numbered as in the SMILES, hydrogens last, ±0.4 kJ/mol)

{"c5_c6_c7_c8_angle_degrees": 0, "relative_energy_kj_per_mol": 18}
{"c5_c6_c7_c8_angle_degrees": 30, "relative_energy_kj_per_mol": 3}
{"c5_c6_c7_c8_angle_degrees": 60, "relative_energy_kj_per_mol": 2}
{"c5_c6_c7_c8_angle_degrees": 90, "relative_energy_kj_per_mol": 12}
{"c5_c6_c7_c8_angle_degrees": 120, "relative_energy_kj_per_mol": 8}
{"c5_c6_c7_c8_angle_degrees": 150, "relative_energy_kj_per_mol": 2}
{"c5_c6_c7_c8_angle_degrees": 180, "relative_energy_kj_per_mol": 5}
{"c5_c6_c7_c8_angle_degrees": 210, "relative_energy_kj_per_mol": 17}
{"c5_c6_c7_c8_angle_degrees": 240, "relative_energy_kj_per_mol": 20}
{"c5_c6_c7_c8_angle_degrees": 270, "relative_energy_kj_per_mol": 13}
{"c5_c6_c7_c8_angle_degrees": 300, "relative_energy_kj_per_mol": 21}
{"c5_c6_c7_c8_angle_degrees": 330, "relative_energy_kj_per_mol": 30}